**Electron affinities of radicals (calculated, isolated molecules, 298.15 K, machine-learned potential, ±2 kJ/mol)**

radical: anion; electron affinity (kJ/mol)
CN(C[CH]C(=O)O)N=O: CN(C[CH-]C(=O)O)N=O; 241
CN(CCC([O])=O)N=O: CN(CCC(=O)[O-])N=O; 377
NCCOS([O])(=O)=O: NCCOS(=O)(=O)[O-]; 439
COCCC[CH]C(C)=O: COCCC[CH-]C(C)=O; 168
[CH2]C(=O)CCCCOC: [CH2-]C(=O)CCCCOC; 184
C1CC2CCNCC2[N]1: C1CC2CCNCC2[N-]1; 86
C1CC2CCNC2C[N]1: C1CC2CCNC2C[N-]1; 103
[CH2]C(=O)OCCC1CC1: [CH2-]C(=O)OCCC1CC1; 170